Electron affinities of radicals (computed, isolated molecules, 298.15 K, from a machine-learned potential, ±2 kJ/mol)

radical: anion, electron affinity (kJ/mol)
N#Cc1coc(C[NH])n1: N#Cc1coc(C[NH-])n1, 153